Bond strengths (computed, gas phase, 298.15 K, from a machine-learned potential, ±0.5 kcal/mol):

**CSCN=CCC=O**

bond: radicals formed | bond dissociation enthalpy (kcal/mol)
C-S: C[S] + [CH2]N=CCC=O | 61.4
C-N: [CH2]SC + [N]=CCC=O | 68.1
C-C: [CH2]C=NCSC + [CH]=O | 71.2
C-S: [CH3] + O=CCC=NC[S] | 74.4
C-H: CS[CH]N=CCC=O + [H] | 80.6
C-C: [CH]=NCSC + [CH2]C=O | 83.1
C-H: CSCN=C[CH]C=O + [H] | 84.1
C-H: CSCN=CC[C]=O + [H] | 89.4
C-H: [CH2]SCN=CCC=O + [H] | 94.6
C-H: CSCN=[C]CC=O + [H] | 97.4

**O=CCNC(=O)CC1CC1**

C-C: [CH]=O + [CH2]NC(=O)CC1CC1 | 76.9
C-H: O=C[CH]NC(=O)CC1CC1 + [H] | 79.8
C-C: O=[C]NCC=O + [CH2]C1CC1 | 85.5
C-N: [CH2]C=O + [NH]C(=O)CC1CC1 | 89.5
C-H: O=[C]CNC(=O)CC1CC1 + [H] | 91.2
C-H: O=CCNC(=O)[CH]C1CC1 + [H] | 92.3
C-C: [CH2]C(=O)NCC=O + [CH]1CC1 | 94.6
C-N: [NH]CC=O + O=[C]CC1CC1 | 97.3
C-H: O=CCNC(=O)C[C]1CC1 + [H] | 105.3
N-H: O=CC[N]C(=O)CC1CC1 + [H] | 108.4
C-H: O=CCNC(=O)CC1[CH]C1 + [H] | 108.7

**COCNC(=O)OCC1CC1**

C-O: C[O] + [CH2]NC(=O)OCC1CC1 | 83.1
C-O: [CH3] + [O]CNC(=O)OCC1CC1 | 84.2
C-O: COCNC([O])=O + [CH2]C1CC1 | 87.1
C-H: CO[CH]NC(=O)OCC1CC1 + [H] | 95.2
C-H: COCNC(=O)O[CH]C1CC1 + [H] | 96.3
C-N: [CH2]OC + [NH]C(=O)OCC1CC1 | 96.7
C-H: [CH2]OCNC(=O)OCC1CC1 + [H] | 96.8
C-C: [CH2]OC(=O)NCOC + [CH]1CC1 | 98.6
C-O: COCN[C]=O + [O]CC1CC1 | 99.3
C-N: COC[NH] + O=[C]OCC1CC1 | 102.1
C-H: COCNC(=O)OC[C]1CC1 + [H] | 107.6
N-H: COC[N]C(=O)OCC1CC1 + [H] | 109.1
C-H: COCNC(=O)OCC1[CH]C1 + [H] | 109.3

**CC(=O)NCNc1cccc(C2CC2)c1**

C-N: [CH2]NC(C)=O + [NH]c1cccc(C2CC2)c1 | 69.4
N-H: CC(=O)NC[N]c1cccc(C2CC2)c1 + [H] | 88.8
C-C: [CH3] + O=[C]NCNc1cccc(C2CC2)c1 | 89.0
C-N: CC([NH])=O + [CH2]Nc1cccc(C2CC2)c1 | 89.4
C-H: CC(=O)N[CH]Nc1cccc(C2CC2)c1 + [H] | 92.5
C-H: CC(=O)NCNc1cccc([C]2CC2)c1 + [H] | 96.6
C-N: C[C]=O + [NH]CNc1cccc(C2CC2)c1 | 97.4
C-H: [CH2]C(=O)NCNc1cccc(C2CC2)c1 + [H] | 98.3
C-N: CC(=O)NC[NH] + [c]1cccc(C2CC2)c1 | 101.3
N-H: CC(=O)[N]CNc1cccc(C2CC2)c1 + [H] | 107.8
C-H: CC(=O)NCNc1cccc(C2[CH]C2)c1 + [H] | 107.9
C-H: CC(=O)NCNc1[c]c(C2CC2)ccc1 + [H] | 110.7
C-C: CC(=O)NCNc1c[c]ccc1 + [CH]1CC1 | 111.3
C-H: CC(=O)NCNc1[c]ccc(C2CC2)c1 + [H] | 111.7
C-H: CC(=O)NCNc1cc[c]c(C2CC2)c1 + [H] | 112.1
C-H: CC(=O)NCNc1c[c]cc(C2CC2)c1 + [H] | 112.2